**Conformers, calculated (isolated molecules, atoms numbered as in the SMILES, hydrogens last, ±0.004 eV)**

c1cnc(CN[C@H]2CNCC[C@@H]3CCCC[C@H]32)cn1:

| conformer | shape | relative energy (eV) |
| --- | --- | --- |
| 1 | N3-C4-C5-N6 56°; C4-C5-N6-C7 59°; C5-N6-C7-C8 63°; C11 on C12 equatorial; C7 on C17 equatorial; hydrogen bond N9-H···N6 2.23 Å | 0.000 |
| 2 | N3-C4-C5-N6 -43°; C4-C5-N6-C7 162°; C5-N6-C7-C8 64°; C11 on C12 equatorial; C7 on C17 equatorial; hydrogen bond N6-H···N3 2.26 Å; hydrogen bond N9-H···N6 2.24 Å | 0.005 |
| 3 | N3-C4-C5-N6 117°; C4-C5-N6-C7 -73°; C5-N6-C7-C8 102°; C11 on C12 equatorial; C7 on C17 equatorial; hydrogen bond N9-H···N6 2.25 Å | 0.115 |
| 4 | N3-C4-C5-N6 130°; C4-C5-N6-C7 -68°; C5-N6-C7-C8 171°; C11 on C12 equatorial; C7 on C17 equatorial | 0.128 |
| 5 | N3-C4-C5-N6 -91°; C4-C5-N6-C7 57°; C5-N6-C7-C8 73°; C11 on C12 equatorial; C7 on C17 equatorial | 0.146 |

c1cnc(CN[C@H]2CNCC[C@@H]3CCCC[C@@H]32)cn1:

| conformer | shape | relative energy (eV) |
| --- | --- | --- |
| 1 | N3-C4-C5-N6 -54°; C4-C5-N6-C7 169°; C5-N6-C7-C8 86°; C11 on C12 equatorial; C7 on C17 axial | 0.000 |
| 2 | N3-C4-C5-N6 -120°; C4-C5-N6-C7 70°; C5-N6-C7-C8 69°; C11 on C12 equatorial; C7 on C17 axial | 0.068 |
| 3 | N3-C4-C5-N6 -55°; C4-C5-N6-C7 172°; C5-N6-C7-C8 83°; C11 on C12 equatorial; C7 on C17 axial | 0.068 |
| 4 | N3-C4-C5-N6 -102°; C4-C5-N6-C7 177°; C5-N6-C7-C8 -60°; C11 on C12 equatorial; C7 on C17 axial | 0.083 |
| 5 | N3-C4-C5-N6 142°; C4-C5-N6-C7 -96°; C5-N6-C7-C8 70°; C11 on C12 equatorial; C7 on C17 axial | 0.104 |

C[Si](C)(C)C[C@H](Br)CCO:

| conformer | shape | relative energy (eV) |
| --- | --- | --- |
| 1 | C1-Si2-C5-C6 90°; Si2-C5-C6-Br7 -62°; C5-C6-C8-C9 -173°; C6-C8-C9-O10 60°; C8-C9-O10-H27 -171° | 0.000 |
| 2 | C1-Si2-C5-C6 -152°; Si2-C5-C6-Br7 -62°; C5-C6-C8-C9 178°; C6-C8-C9-O10 51°; C8-C9-O10-H27 -85° | 0.007 |
| 3 | C1-Si2-C5-C6 -60°; Si2-C5-C6-Br7 -156°; C5-C6-C8-C9 -166°; C6-C8-C9-O10 64°; C8-C9-O10-H27 -173° | 0.012 |
| 4 | C1-Si2-C5-C6 -178°; Si2-C5-C6-Br7 -155°; C5-C6-C8-C9 -166°; C6-C8-C9-O10 62°; C8-C9-O10-H27 76° | 0.058 |
| 5 | C1-Si2-C5-C6 161°; Si2-C5-C6-Br7 -175°; C5-C6-C8-C9 56°; C6-C8-C9-O10 84°; C8-C9-O10-H27 -54° | 0.063 |

C#CCC(=O)O[C@H](C=C)OC(F)(F)F:

| conformer | shape | relative energy (eV) |
| --- | --- | --- |
| 1 | C2-C3-C4-O5 128°; C3-C4-O6-C7 -178°; C4-O6-C7-C8 -127°; O6-C7-C8-C9 9°; O6-C7-O10-C11 -86° | 0.000 |
| 2 | C2-C3-C4-O5 3°; C3-C4-O6-C7 -177°; C4-O6-C7-C8 -103°; O6-C7-C8-C9 113°; O6-C7-O10-C11 -90° | 0.014 |
| 3 | C2-C3-C4-O5 118°; C3-C4-O6-C7 -179°; C4-O6-C7-C8 -127°; O6-C7-C8-C9 120°; O6-C7-O10-C11 -88° | 0.019 |
| 4 | C2-C3-C4-O5 2°; C3-C4-O6-C7 -175°; C4-O6-C7-C8 -92°; O6-C7-C8-C9 -123°; O6-C7-O10-C11 -92° | 0.032 |
| 5 | C2-C3-C4-O5 115°; C3-C4-O6-C7 -178°; C4-O6-C7-C8 -95°; O6-C7-C8-C9 -124°; O6-C7-O10-C11 -92° | 0.042 |

C#CCCOCC1CC1:

| conformer | shape | relative energy (eV) |
| --- | --- | --- |
| 1 | C2-C3-C4-O5 -180°; C3-C4-O5-C6 171°; C4-O5-C6-C7 68°; O5-C6-C7-C8 -161° | 0.000 |
| 2 | C2-C3-C4-O5 -180°; C3-C4-O5-C6 180°; C4-O5-C6-C7 -180°; O5-C6-C7-C8 -36° | 0.008 |
| 3 | C2-C3-C4-O5 179°; C3-C4-O5-C6 171°; C4-O5-C6-C7 67°; O5-C6-C7-C8 144° | 0.018 |
| 4 | C2-C3-C4-O5 -68°; C3-C4-O5-C6 175°; C4-O5-C6-C7 178°; O5-C6-C7-C8 82° | 0.029 |
| 5 | C2-C3-C4-O5 -69°; C3-C4-O5-C6 174°; C4-O5-C6-C7 178°; O5-C6-C7-C8 -153° | 0.031 |

CC(=O)Nc1nccc(C=O)n1:

| conformer | shape | relative energy (eV) |
| --- | --- | --- |
| 1 | C1-C2-N4-C5 0°; C2-N4-C5-N6 0°; C8-C9-C10-O11 0° | 0.000 |
| 2 | C1-C2-N4-C5 1°; C2-N4-C5-N6 179°; C8-C9-C10-O11 0° | 0.002 |
| 3 | C1-C2-N4-C5 0°; C2-N4-C5-N6 -179°; C8-C9-C10-O11 -180° | 0.125 |
| 4 | C1-C2-N4-C5 -179°; C2-N4-C5-N6 -169°; C8-C9-C10-O11 0° | 0.132 |
| 5 | C1-C2-N4-C5 0°; C2-N4-C5-N6 0°; C8-C9-C10-O11 -180° | 0.168 |